Computed bonds broken and formed (isolated molecules, 298.15 K, bond dissociation enthalpies in kJ/mol, machine-learned potential, ±2 kJ/mol):

Clc1cnccc1Cc1ccccc1 + hydrogen peroxide, OO → OCc1ccncc1Cl + phenol, Oc1ccccc1
Broken: C-C in Clc1cnccc1Cc1ccccc1 385.0, O-O in hydrogen peroxide, OO 209.5
Formed: C-O in OCc1ccncc1Cl 344.0, C-O in phenol, Oc1ccccc1 465.9
ΔH = 594.5 - 809.9 = -215.4 kJ/mol

C=Cc1cc(C(C)C)oc1Br + methane, C → isobutane, CC(C)C + C=Cc1ccoc1Br
Broken: C-C in C=Cc1cc(C(C)C)oc1Br 467.0, C-H in methane, C 438.0
Formed: C-C in isobutane, CC(C)C 369.2, C-H in C=Cc1ccoc1Br 503.5
ΔH = 905.0 - 872.7 = 32.3 kJ/mol

C#Cc1cc(C(=O)O)n[nH]1 + methane, C → propyne, C#CC + O=C(O)c1cc[nH]n1
Broken: C-C in C#Cc1cc(C(=O)O)n[nH]1 612.4, C-H in methane, C 438.0
Formed: C-C in propyne, C#CC 528.0, C-H in O=C(O)c1cc[nH]n1 503.6
ΔH = 1050.4 - 1031.6 = 18.8 kJ/mol